## Computed enthalpies of isomers (gas phase, 298.15 K)

### C5H10N2O3S (±0.02 eV)

isomer: enthalpy above the lowest of these (eV)
- CSCNC(=O)NCC(=O)O: 0.000
- CC(=O)NCOC(=O)NCS: 0.031
- CC(=O)NCNC(=O)OCS: 0.050
- CC(=O)OCNC(=O)NCS: 0.060
- CSCOC(=O)NCC(N)=O: 0.131
- CSCNC(=O)OCC(N)=O: 0.147
- COC(=O)CNC(=O)NCS: 0.380
- C[S@@](=O)CN(C=O)CC(N)=O: 1.144
- C/N=C(\CC(N)=O)S(C)(=O)=O: 1.389
- C=CCS(=O)(=O)NCC(N)=O: 1.398
- C=CCNS(=O)(=O)CC(N)=O: 1.420
- C[S@@](=O)COC(=N)CC(N)=O: 1.556

### C10H12N6O3SSi (±0.04 eV)

- C[Si](C)(C)c1n[nH]nc1OC(=O)c1nnc(SCC#N)o1: 0.000
- C#C[C@@](Oc1cnns1)(C(=O)N[Si](C)(C)C)c1nnon1: 2.618

### C11H13NOS (±0.01 eV)

- CC#CC/C(=N\Cc1cccs1)OC: 0.000
- CC#CC/C(=N/Cc1cccs1)OC: 0.194

### C7H6BF3N2O3 (±0.011 eV)

- O/N=C\OB(O)c1ccc(C(F)(F)F)cn1: 0.000
- O/N=C/OB(O)c1ccc(C(F)(F)F)cn1: 0.064

### C10H12O (±0.009 eV)

- C#CC/C=C/C=C/C=C/CO: 0.000
- C#CC/C=C/C=C/C=C\CO: 0.024
- C#CC/C=C/C=C\C=C\CO: 0.044
- C#CC/C=C/C=C\C=C/CO: 0.127

### C6H15N3O4S (±0.01 eV)

- CN[C@@H]1N[C@@H](OC)OC[C@@H]1S(N)(=O)=O: 0.000
- CN[C@@H]1N[C@@H](OC)OC[C@H]1S(N)(=O)=O: 0.070
- CN[C@@H]1N[C@H](OC)OC[C@@H]1S(N)(=O)=O: 0.098
- CN[C@@H]1N[C@H](OC)OC[C@H]1S(N)(=O)=O: 0.129